# Bond lengths and angles (calculated, isolated molecules, atoms numbered as in the SMILES, hydrogens last)

## N#Cc1ccc([C@H]2CC[C@@H](C(=O)O)C2=O)cc1

bond: length (Å)
N1#C2: 1.158
C2-C3: 1.434
C3:C4: 1.397
C4:C5: 1.385
C5:C6: 1.398
C6-C7: 1.500
C7-C8: 1.533
C8-C9: 1.533
C9-C10: 1.539
C10-C11: 1.505
C11=O12: 1.206
C11-O13: 1.342
C10-C14: 1.538
C14=O15: 1.201
C6:C16: 1.393
C16:C17: 1.388
C17:C3: 1.394
C14-C7: 1.532

angle: value (degrees)
N1-C2-C3: 179.9
C2-C3-C4: 120.0
C2-C3-C17: 119.9
C4-C3-C17: 120.1
C3-C4-C5: 119.8
C4-C5-C6: 120.5
C5-C6-C7: 120.0
C5-C6-C16: 119.2
C7-C6-C16: 120.8
C6-C7-C8: 116.0
C6-C7-C14: 113.6
C8-C7-C14: 103.7
C7-C8-C9: 104.2
C8-C9-C10: 104.5

## c1ccc(CCCC2CCC2)cc1

bond: length (Å)
C1:C2: 1.390
C2:C3: 1.392
C3:C4: 1.394
C4-C5: 1.505
C5-C6: 1.532
C6-C7: 1.522
C7-C8: 1.512
C8-C9: 1.548
C9-C10: 1.544
C10-C11: 1.544
C4:C12: 1.396
C12:C13: 1.390
C13:C1: 1.392
C11-C8: 1.545

angle: value (degrees)
C2-C1-C13: 119.5
C1-C2-C3: 120.1
C2-C3-C4: 121.0
C3-C4-C5: 121.3
C3-C4-C12: 118.4
C5-C4-C12: 120.3
C4-C5-C6: 112.6
C5-C6-C7: 113.3
C6-C7-C8: 112.4
C7-C8-C9: 118.6
C7-C8-C11: 119.2
C9-C8-C11: 87.9
C8-C9-C10: 88.2
C9-C10-C11: 88.1

## CN(C)c1ccc(CC#N)o1

bond: length (Å)
C1-N2: 1.457
N2-C3: 1.449
N2-C4: 1.379
C4:C5: 1.361
C5:C6: 1.438
C6:C7: 1.349
C7-C8: 1.489
C8-C9: 1.461
C9#N10: 1.155
C7:O11: 1.371
O11:C4: 1.362

angle: value (degrees)
C1-N2-C3: 113.1
C1-N2-C4: 115.2
C3-N2-C4: 112.9
N2-C4-C5: 133.4
N2-C4-O11: 115.9
C5-C4-O11: 110.6
C4-C5-C6: 105.8
C5-C6-C7: 106.4
C6-C7-C8: 134.5
C6-C7-O11: 110.5
C8-C7-O11: 115.0
C7-C8-C9: 110.9
C8-C9-N10: 179.4
C7-O11-C4: 106.6

## C[Si](C)(C)COCF

bond: length (Å)
C1-Si2: 1.863
Si2-C3: 1.867
Si2-C4: 1.864
Si2-C5: 1.888
C5-O6: 1.436
O6-C7: 1.367
C7-F8: 1.386

angle: value (degrees)
C1-Si2-C3: 110.9
C1-Si2-C4: 110.6
C1-Si2-C5: 108.4
C3-Si2-C4: 110.8
C3-Si2-C5: 107.4
C4-Si2-C5: 108.6
Si2-C5-O6: 108.4
C5-O6-C7: 113.4
O6-C7-F8: 111.0